Interaction energies of CC(N)=O and CC(N)=O, O···H (calculated, gas phase, molecules kept rigid in the shapes that they have in contact, zero with the same shapes far apart, ±0.4 kJ/mol)

distance (Å): energy (kJ/mol)
1.43: -22.6
1.63: -60.9
1.83: -69.1
2.03: -64.8
2.23: -56.2
2.53: -42.9
2.83: -31.9
3.33: -19.8
3.83: -12.8
4.83: -6.1
5.83: -3.4
7.83: -1.4